Calculated positions (Å), relaxed positions (Å), forces (eV/Å, ±0.009) and work on the way back, half of force times distance (eV), distorted molecules. Atoms in the order of the SMILES, hydrogens last

# CC(=O)N/C=C\c1cccc(S)c1

24
positions, relaxed positions, forces, work
C 0.216 3.660 -1.215 0.216 3.660 -1.215 -0.024 0.004 0.005 0.000
C 1.164 3.023 -0.232 1.164 3.023 -0.232 0.047 0.046 0.003 0.000
O 2.105 3.611 0.259 2.105 3.611 0.259 -0.033 -0.027 -0.009 0.000
N 0.867 1.717 0.084 0.867 1.717 0.084 0.002 0.014 0.019 0.000
C 1.560 1.019 1.064 1.560 1.019 1.064 -0.105 -0.070 -0.069 0.000
C 1.311 -0.244 1.440 1.311 -0.244 1.440 -0.135 -0.238 0.353 0.000
C 0.290 -1.137 0.873 0.290 -1.137 0.873 1.648 2.234 -3.849 0.000
C -0.483 -1.977 1.506 -0.446 -1.973 1.719 2.387 0.526 11.568 1.277
C -1.419 -2.815 1.202 -1.419 -2.815 1.202 -3.193 -2.571 -3.074 0.000
C -1.677 -2.851 -0.164 -1.677 -2.851 -0.164 -0.670 -0.529 -0.570 0.000
C -0.934 -2.043 -1.020 -0.934 -2.043 -1.020 0.012 0.018 -0.022 0.000
S -1.160 -2.038 -2.770 -1.160 -2.038 -2.770 -0.009 0.001 -0.049 0.000
C 0.046 -1.196 -0.502 0.046 -1.196 -0.502 0.401 0.455 -0.790 0.000
H -0.623 4.091 -0.669 -0.623 4.091 -0.669 0.019 -0.008 -0.008 0.000
H -0.174 2.942 -1.934 -0.174 2.942 -1.934 -0.003 -0.003 0.001 0.000
H 0.736 4.458 -1.734 0.736 4.458 -1.734 0.002 -0.001 0.002 0.000
H 0.053 1.296 -0.329 0.053 1.296 -0.329 -0.009 -0.011 -0.006 0.000
H 2.329 1.609 1.536 2.329 1.609 1.536 0.022 -0.014 0.003 0.000
H 1.885 -0.624 2.274 1.885 -0.624 2.274 -0.032 -0.016 -0.009 0.000
H -0.256 -1.950 2.784 -0.256 -1.950 2.784 -0.581 -0.063 -3.403 0.000
H -1.987 -3.453 1.866 -1.987 -3.453 1.866 0.297 0.249 0.174 0.000
H -2.440 -3.510 -0.556 -2.440 -3.510 -0.556 -0.008 0.011 -0.128 0.000
H -2.106 -2.981 -2.803 -2.106 -2.981 -2.803 -0.002 -0.002 0.000 0.000
H 0.657 -0.615 -1.181 0.657 -0.615 -1.181 -0.030 -0.004 -0.141 0.000

Sum of the work: 1.277 eV. Energy above the relaxed shape: 1.403 eV

# NCC1=C[C@H]2C=CC[C@@H]1C2

23
positions, relaxed positions, forces, work
N -1.981 2.582 0.351 -1.968 2.590 0.341 0.979 0.695 0.827 0.005
C -1.892 1.152 0.635 -1.850 1.168 0.627 2.367 1.155 -0.758 0.062
C -0.798 0.406 -0.105 -0.782 0.417 -0.106 0.198 0.279 0.153 0.003
C 0.140 0.884 -0.932 0.128 0.886 -0.966 -0.171 -0.876 -0.240 0.004
C 1.109 -0.235 -1.341 1.084 -0.232 -1.356 -0.714 0.250 -0.479 0.013
C 2.166 -0.291 -0.301 2.169 -0.315 -0.301 0.326 -0.698 1.475 0.009
C 1.877 -0.777 0.935 1.868 -0.776 0.918 -0.009 0.502 -1.040 0.009
C 0.489 -1.241 1.312 0.481 -1.236 1.292 0.015 1.524 -0.637 0.010
C -0.510 -1.059 0.129 -0.523 -1.061 0.137 -0.598 -0.387 1.245 0.009
C 0.187 -1.447 -1.144 0.170 -1.453 -1.173 -0.297 -0.471 -1.349 0.023
H -2.119 2.737 -0.623 -2.114 2.728 -0.651 -0.145 0.072 -0.741 0.010
H -1.094 3.088 0.588 -1.101 3.059 0.569 -1.124 -0.900 -0.228 0.019
H -1.697 1.082 1.681 -1.695 1.049 1.702 -0.053 -0.365 0.887 0.015
H -2.808 0.711 0.414 -2.815 0.697 0.420 -1.696 -0.780 -0.223 0.011
H 0.254 1.875 -1.275 0.256 1.920 -1.259 0.082 1.026 -0.159 0.022
H 1.528 -0.134 -2.357 1.501 -0.135 -2.355 -0.249 -0.023 0.444 0.004
H 3.161 0.043 -0.538 3.170 0.024 -0.531 0.230 0.106 0.033 0.000
H 2.632 -0.811 1.705 2.631 -0.822 1.686 0.153 0.008 0.034 0.000
H 0.550 -2.253 1.601 0.520 -2.289 1.582 -0.104 -1.334 0.350 0.022
H 0.168 -0.674 2.193 0.143 -0.691 2.179 -0.101 -0.060 -0.051 0.002
H -1.441 -1.615 0.335 -1.435 -1.625 0.340 0.393 0.029 -0.100 0.001
H 0.719 -2.400 -1.111 0.724 -2.389 -1.107 0.075 0.090 0.175 0.001
H -0.556 -1.518 -1.966 -0.557 -1.514 -1.983 0.441 0.159 0.385 -0.003

Sum of the work: 0.251 eV. Energy above the relaxed shape: 0.249 eV

# O=C1C=C(c2ccc(F)cc2)C(=O)O1

19
positions, relaxed positions, forces, work
O -0.011 -4.109 2.182 -0.029 -4.106 2.164 -1.043 3.009 -1.858 0.031
C -0.353 -3.090 1.550 -0.339 -3.131 1.555 0.861 -3.598 2.120 0.085
C 0.471 -1.946 1.154 0.465 -1.965 1.156 -0.786 -1.624 0.637 0.018
C -0.319 -1.131 0.490 -0.316 -1.104 0.482 0.570 2.582 -0.995 0.040
C 0.025 0.156 -0.086 0.016 0.193 -0.096 -0.231 2.457 -1.367 0.053
C -0.818 0.834 -1.043 -0.803 0.795 -1.058 0.748 -2.726 1.708 0.046
C -0.449 2.022 -1.590 -0.456 2.019 -1.613 -1.353 0.784 -1.424 0.020
C 0.691 2.635 -1.197 0.709 2.632 -1.193 0.953 0.098 0.462 0.009
F 1.036 3.792 -1.747 1.045 3.816 -1.721 0.118 0.353 -0.080 0.004
C 1.523 2.063 -0.241 1.541 2.071 -0.238 0.949 2.105 -0.724 0.016
C 1.209 0.876 0.274 1.187 0.848 0.306 -1.231 -3.896 1.799 0.097
C -1.656 -1.676 0.440 -1.682 -1.726 0.432 -4.482 -0.714 -1.338 0.081
O -2.705 -1.274 -0.094 -2.689 -1.316 -0.054 3.286 -0.955 1.645 0.079
O -1.650 -2.918 1.101 -1.631 -2.937 1.084 0.614 0.944 -0.211 -0.001
H 1.491 -1.917 1.392 1.513 -1.892 1.393 1.096 0.205 0.160 0.015
H -1.702 0.302 -1.341 -1.713 0.306 -1.367 -0.295 0.233 -0.203 0.005
H -1.081 2.471 -2.363 -1.073 2.496 -2.358 0.326 -0.048 0.363 0.002
H 2.422 2.572 0.076 2.436 2.592 0.067 -0.057 0.104 -0.106 0.001
H 1.810 0.378 1.058 1.819 0.406 1.062 -0.045 0.688 -0.585 0.008

Sum of the work: 0.609 eV. Energy above the relaxed shape: 0.614 eV